**Computed conformers (gas phase, atoms numbered as in the SMILES, hydrogens last, ±0.1 kcal/mol)**

CC(=O)[C@]12CCC[C@H]1[C@@H](Cl)CC[C@@H](C)C2

| conformer | shape | relative energy (kcal/mol) |
| --- | --- | --- |
| 1 | C1-C2-C4-C5 -75° | 0.00 |
| 2 | C1-C2-C4-C5 -63° | 1.14 |
| 3 | C1-C2-C4-C5 -67° | 2.58 |
| 4 | C1-C2-C4-C5 -53° | 3.01 |

CC(=O)[C@]12CCC[C@@H]1[C@H](Cl)CC[C@H](C)C2

| conformer | shape | relative energy (kcal/mol) |
| --- | --- | --- |
| 1 | C1-C2-C4-C5 -148° | 0.00 |
| 2 | C1-C2-C4-C5 42° | 0.13 |
| 3 | C1-C2-C4-C5 -142° | 0.53 |
| 4 | C1-C2-C4-C5 -59° | 1.41 |

CC(=O)N[C@]1(C(=O)O)CCCC[C@H]1C#N

| conformer | shape | relative energy (kcal/mol) |
| --- | --- | --- |
| 1 | C1-C2-N4-C5 178°; C2-N4-C5-C6 -179°; N4-C5-C6-O7 -10°; C5-C6-O8-H20 -179°; N4 on C5 equatorial; C6 on C5 axial; C14 on C13 equatorial | 0.00 |
| 2 | C1-C2-N4-C5 -175°; C2-N4-C5-C6 -70°; N4-C5-C6-O7 -121°; C5-C6-O8-H20 -7°; N4 on C5 axial; C6 on C5 equatorial; C14 on C13 axial; hydrogen bond O8-H···O3 1.71 Å | 1.13 |
| 3 | C1-C2-N4-C5 -170°; C2-N4-C5-C6 51°; N4-C5-C6-O7 45°; C5-C6-O8-H20 -177°; N4 on C5 axial; C6 on C5 equatorial; C14 on C13 axial | 2.49 |
| 4 | C1-C2-N4-C5 -170°; C2-N4-C5-C6 51°; N4-C5-C6-O7 -150°; C5-C6-O8-H20 178°; N4 on C5 equatorial; C6 on C5 axial; C14 on C13 equatorial | 2.83 |
| 5 | C1-C2-N4-C5 -166°; C2-N4-C5-C6 52°; N4-C5-C6-O7 37°; C5-C6-O8-H20 179°; N4 on C5 equatorial; C6 on C5 axial; C14 on C13 equatorial | 4.08 |

CC(=O)N[C@]1(C(=O)O)CCCC[C@@H]1C#N

| conformer | shape | relative energy (kcal/mol) |
| --- | --- | --- |
| 1 | C1-C2-N4-C5 -176°; C2-N4-C5-C6 -50°; N4-C5-C6-O7 138°; C5-C6-O8-H20 -180°; N4 on C5 equatorial; C6 on C5 axial; C14 on C13 axial | 0.00 |
| 2 | C1-C2-N4-C5 177°; C2-N4-C5-C6 68°; N4-C5-C6-O7 130°; C5-C6-O8-H20 2°; N4 on C5 axial; C6 on C5 equatorial; C14 on C13 equatorial; hydrogen bond O8-H···O3 1.69 Å | 0.30 |
| 3 | C1-C2-N4-C5 -161°; C2-N4-C5-C6 62°; N4-C5-C6-O7 6°; C5-C6-O8-H20 -178°; N4 on C5 axial; C6 on C5 equatorial; C14 on C13 equatorial | 2.67 |
| 4 | C1-C2-N4-C5 -180°; C2-N4-C5-C6 -180°; N4-C5-C6-O7 -6°; C5-C6-O8-H20 180°; N4 on C5 axial; C6 on C5 equatorial; C14 on C13 equatorial; hydrogen bond N4-H···O7 2.02 Å | 5.19 |
| 5 | C1-C2-N4-C5 -172°; C2-N4-C5-C6 -55°; N4-C5-C6-O7 -144°; C5-C6-O8-H20 2°; N4 on C5 axial; C6 on C5 equatorial; C14 on C13 equatorial; hydrogen bond O8-H···O3 1.59 Å | 6.39 |